Distorted molecules, calculated positions (nm) and forces (kJ/mol/nm, ±9). Atoms in the order of the SMILES, hydrogens last

## NC(=O)NC(=S)NC=O

Energy above the relaxed shape: 92.2 kJ/mol

N1: at (0.1576, 0.1611, 0.1268); force (87, 82, 163)
C2: at (0.1319, 0.1312, -0.0013); force (-265, -259, -251)
O3: at (0.1854, 0.1812, -0.0977); force (54, 53, 85)
N4: at (0.0327, 0.0322, -0.0262); force (442, 422, -945)
C5: at (-0.0434, -0.0419, 0.0563); force (217, 18, -9006)
S6: at (-0.0478, -0.0432, 0.2021); force (-242, 1, 11134)
N7: at (-0.1294, -0.1296, -0.0100); force (-386, -404, -1185)
C8: at (-0.1471, -0.1495, -0.1447); force (-13, -22, 146)
O9: at (-0.0883, -0.0913, -0.2331); force (-12, -16, -63)
H10: at (0.1097, 0.1143, 0.2021); force (85, 84, -76)
H11: at (0.2286, 0.2301, 0.1431); force (-5, -1, 5)
H12: at (0.0191, 0.0167, -0.1259); force (51, 51, 59)
H13: at (-0.1855, -0.1847, 0.0530); force (3, 0, -40)
H14: at (-0.2227, -0.2264, -0.1644); force (-17, -9, -24)

## CC(=O)Oc1cccc(CN)c1

Energy above the relaxed shape: 336.9 kJ/mol

C1: at (-0.2475, -0.2630, -0.1561); force (-6121, -127, -3050)
C2: at (-0.1336, -0.1767, -0.1308); force (-5499, 447, 1881)
O3: at (-0.0302, -0.2194, -0.1113); force (6678, -1575, 110)
O4: at (-0.1781, -0.0562, -0.0863); force (-1601, -1036, -436)
C5: at (-0.0861, 0.0287, -0.0428); force (1441, 2915, -1693)
C6: at (-0.0615, 0.1344, -0.1308); force (1816, 2029, 1181)
C7: at (0.0357, 0.2314, -0.0856); force (-988, -4150, 2843)
C8: at (0.1090, 0.2183, 0.0370); force (-2217, -1715, -2851)
C9: at (0.0915, 0.0960, 0.1079); force (-356, 3864, 282)
C10: at (0.1630, 0.0709, 0.2312); force (3635, 2652, 174)
N11: at (0.2876, -0.0006, 0.1980); force (1606, -3233, -2785)
C12: at (-0.0122, 0.0185, 0.0730); force (-1604, -5529, 893)
H13: at (-0.3148, -0.2150, -0.2541); force (2024, -1383, 2167)
H14: at (-0.3414, -0.2522, -0.0825); force (2549, -205, -959)
H15: at (-0.2290, -0.3721, -0.1787); force (164, 1483, 344)
H16: at (-0.1100, 0.1561, -0.2267); force (-58, -614, 562)
H17: at (0.0546, 0.3135, -0.1379); force (515, 3196, -2302)
H18: at (0.1688, 0.3037, 0.0504); force (1138, 360, 1116)
H19: at (0.2059, 0.1713, 0.2782); force (-1265, -1740, -824)
H20: at (0.1066, 0.0219, 0.3063); force (-307, -757, 550)
H21: at (0.2600, -0.1017, 0.1519); force (796, 3070, 1379)
H22: at (0.3544, 0.0422, 0.1160); force (-2643, -779, 2534)
H23: at (-0.0278, -0.0888, 0.1305); force (297, 2829, -1117)

## C/N=C\C(=O)O

Energy above the relaxed shape: 63.7 kJ/mol

C1: at (-0.0160, 0.1289, -0.1187); force (558, 2410, -1932)
N2: at (0.0567, 0.0083, -0.1254); force (397, -1547, 656)
C3: at (0.0537, -0.0783, -0.0317); force (1563, -628, 475)
C4: at (-0.0197, -0.0686, 0.1040); force (4841, -2821, -4555)
O5: at (-0.1065, 0.0040, 0.1147); force (-5131, 3831, 1954)
O6: at (0.0260, -0.1584, 0.1888); force (1085, -456, -555)
H7: at (0.0393, 0.2082, -0.1842); force (-1049, -1431, 834)
H8: at (-0.0278, 0.1754, -0.0244); force (-32, 100, 1171)
H9: at (-0.1156, 0.1140, -0.1585); force (-132, 20, -248)
H10: at (0.1233, -0.1666, -0.0398); force (-885, 776, -125)
H11: at (-0.0354, -0.1503, 0.2574); force (-1215, -254, 2327)

## C=C[C@@H](S)O/C=C/O

Energy above the relaxed shape: 416.7 kJ/mol

C1: at (-0.0680, -0.1030, -0.2622); force (6599, -3688, 2248)
C2: at (-0.0782, -0.0046, -0.1833); force (1126, 1986, 4856)
C3: at (0.0104, 0.0198, -0.0508); force (9895, -2905, -21142)
S4: at (0.1206, 0.1664, -0.1013); force (-1863, 2223, -728)
O5: at (-0.0419, 0.0341, 0.0463); force (-12101, 1521, 13442)
C6: at (0.0179, 0.0339, 0.1593); force (3402, 161, 4745)
C7: at (-0.0013, -0.0615, 0.2517); force (-886, 1459, -1996)
O8: at (0.0506, -0.0638, 0.3718); force (2291, 1608, 2099)
H9: at (0.0216, -0.1759, -0.2729); force (-1376, 1088, 1119)
H10: at (-0.1180, -0.1117, -0.3410); force (-4530, -392, -6055)
H11: at (-0.1545, 0.0634, -0.1993); force (-1472, 1417, -35)
H12: at (0.0938, -0.0555, -0.0729); force (-786, -10, 1281)
H13: at (0.0036, 0.2551, -0.1300); force (2116, -1392, 486)
H14: at (0.0988, 0.1082, 0.1703); force (-475, -188, -25)
H15: at (-0.0790, -0.1305, 0.2341); force (-549, -1007, 42)
H16: at (0.1123, 0.0164, 0.3846); force (-1391, -1881, -336)

## CN(C)CC(=O)/C=C/O

Energy above the relaxed shape: 21.8 kJ/mol

C1: at (0.0623, 0.2498, 0.0442); force (362, -1158, -1212)
N2: at (0.0395, 0.1047, 0.0336); force (2139, -127, 980)
C3: at (0.0872, 0.0391, 0.1595); force (-1175, 524, -313)
C4: at (-0.0954, 0.0720, 0.0075); force (-1378, 1284, 241)
C5: at (-0.1211, -0.0703, -0.0263); force (-719, -1406, 318)
O6: at (-0.2231, -0.1281, 0.0123); force (697, 641, -281)
C7: at (-0.0198, -0.1368, -0.1083); force (-1214, -1055, 241)
C8: at (-0.0375, -0.2660, -0.1418); force (-273, 456, 356)
O9: at (0.0466, -0.3393, -0.2143); force (311, -442, -414)
H10: at (0.1701, 0.2686, 0.0590); force (-580, -10, 38)
H11: at (0.0024, 0.2921, 0.1215); force (-361, 537, 869)
H12: at (0.0306, 0.2921, -0.0511); force (140, 243, 45)
H13: at (0.0262, 0.0761, 0.2466); force (444, -207, -482)
H14: at (0.1919, 0.0668, 0.1758); force (-243, -388, -68)
H15: at (0.0689, -0.0697, 0.1525); force (462, 489, 30)
H16: at (-0.1602, 0.1011, 0.0933); force (-69, -217, -378)
H17: at (-0.1303, 0.1293, -0.0811); force (145, -115, 380)
H18: at (0.0650, -0.0831, -0.1365); force (1176, 734, -411)
H19: at (-0.1245, -0.3225, -0.1100); force (138, 171, -11)
H20: at (0.1199, -0.2854, -0.2455); force (-3, 46, 71)

## CC/C=C/CCC(C)=O

Energy above the relaxed shape: 1143.3 kJ/mol

C1: at (0.3162, -0.0726, 0.0477); force (8191, -3162, 3639)
C2: at (0.2472, -0.1632, -0.0334); force (-1948, -7113, 14128)
C3: at (0.0945, -0.1473, 0.0641); force (-1599, 1517, -7199)
C4: at (-0.0193, -0.0893, -0.0222); force (10713, -3925, 1283)
C5: at (-0.1317, -0.0713, 0.0421); force (-10261, 349, 3820)
C6: at (-0.1789, 0.0740, 0.0701); force (21399, -1367, -9374)
C7: at (-0.2119, 0.1162, -0.0966); force (3476, 11213, 12512)
C8: at (-0.2095, 0.2739, -0.0934); force (-1511, 241, -4154)
O9: at (-0.2230, 0.0533, -0.1834); force (-1778, -8502, -10449)
H10: at (0.3576, -0.1117, 0.1595); force (-2727, 1213, -1921)
H11: at (0.4267, -0.1047, 0.0309); force (-384, 1207, -936)
H12: at (0.3198, 0.0271, 0.0347); force (-636, 3138, -176)
H13: at (0.2817, -0.2891, 0.0060); force (-908, 3718, -1954)
H14: at (0.2164, -0.1476, -0.1164); force (-2920, 1670, -10070)
H15: at (0.0963, -0.1671, 0.1709); force (-247, 40, -216)
H16: at (-0.0040, -0.0698, -0.1285); force (78, -127, 432)
H17: at (-0.1458, -0.1077, 0.1426); force (1135, -1005, 470)
H18: at (-0.2260, -0.1314, -0.0052); force (1808, 1436, 387)
H19: at (-0.0927, 0.1228, 0.1150); force (-968, 740, 146)
H20: at (-0.2582, 0.0709, 0.0829); force (-21749, -102, 5958)
H21: at (-0.2521, 0.3269, -0.1953); force (1228, -1426, 2089)
H22: at (-0.1139, 0.3163, -0.0703); force (644, -174, 83)
H23: at (-0.2778, 0.3065, -0.0219); force (-1035, 420, 1499)